## Bond lengths and angles (computed, gas phase, atoms numbered as in the SMILES, hydrogens last)

### CN([C@@H]1CCSC1)[C@@H]1COCS[C@]1(C=O)/C=N\O

| bond | length (Å) |
| --- | --- |
| C1-N2 | 1.459 |
| N2-C3 | 1.469 |
| C3-C4 | 1.530 |
| C4-C5 | 1.526 |
| C5-S6 | 1.826 |
| S6-C7 | 1.818 |
| N2-C8 | 1.465 |
| C8-C9 | 1.536 |
| C9-O10 | 1.422 |
| O10-C11 | 1.393 |
| C11-S12 | 1.816 |
| S12-C13 | 1.840 |
| C13-C14 | 1.523 |
| C14=O15 | 1.206 |
| C13-C16 | 1.508 |
| C16=N17 | 1.275 |
| N17-O18 | 1.406 |
| C7-C3 | 1.524 |
| C13-C8 | 1.549 |

| angle | value (degrees) |
| --- | --- |
| C1-N2-C3 | 114.7 |
| C1-N2-C8 | 114.1 |
| C3-N2-C8 | 110.4 |
| N2-C3-C4 | 110.0 |
| N2-C3-C7 | 113.9 |
| C4-C3-C7 | 103.1 |
| C3-C4-C5 | 106.8 |
| C4-C5-S6 | 106.3 |
| C5-S6-C7 | 93.2 |
| S6-C7-C3 | 106.5 |
| N2-C8-C9 | 115.4 |
| N2-C8-C13 | 111.6 |
| C9-C8-C13 | 113.7 |
| C8-C9-O10 | 114.9 |

### CN([C@@H]1CCSC1)[C@H]1COCS[C@@]1(C=O)/C=N\O

| bond | length (Å) |
| --- | --- |
| C1-N2 | 1.452 |
| N2-C3 | 1.462 |
| C3-C4 | 1.528 |
| C4-C5 | 1.518 |
| C5-S6 | 1.827 |
| S6-C7 | 1.821 |
| N2-C8 | 1.457 |
| C8-C9 | 1.533 |
| C9-O10 | 1.423 |
| O10-C11 | 1.394 |
| C11-S12 | 1.817 |
| S12-C13 | 1.837 |
| C13-C14 | 1.524 |
| C14=O15 | 1.206 |
| C13-C16 | 1.508 |
| C16=N17 | 1.274 |
| N17-O18 | 1.404 |
| C7-C3 | 1.538 |
| C13-C8 | 1.550 |

| angle | value (degrees) |
| --- | --- |
| C1-N2-C3 | 115.2 |
| C1-N2-C8 | 111.5 |
| C3-N2-C8 | 117.8 |
| N2-C3-C4 | 112.0 |
| N2-C3-C7 | 116.8 |
| C4-C3-C7 | 106.0 |
| C3-C4-C5 | 106.1 |
| C4-C5-S6 | 105.7 |
| C5-S6-C7 | 94.3 |
| S6-C7-C3 | 106.3 |
| N2-C8-C9 | 116.0 |
| N2-C8-C13 | 111.6 |
| C9-C8-C13 | 113.4 |
| C8-C9-O10 | 114.3 |

### C=C(C)c1cccc(-c2ccc(Cl)cc2)c1

| bond | length (Å) |
| --- | --- |
| C1=C2 | 1.338 |
| C2-C3 | 1.502 |
| C2-C4 | 1.482 |
| C4:C5 | 1.397 |
| C5:C6 | 1.390 |
| C6:C7 | 1.387 |
| C7:C8 | 1.398 |
| C8-C9 | 1.479 |
| C9:C10 | 1.397 |
| C10:C11 | 1.388 |
| C11:C12 | 1.388 |
| C12-Cl13 | 1.731 |
| C12:C14 | 1.388 |
| C14:C15 | 1.389 |
| C8:C16 | 1.394 |
| C16:C4 | 1.397 |
| C15:C9 | 1.397 |

| angle | value (degrees) |
| --- | --- |
| C1-C2-C3 | 121.0 |
| C1-C2-C4 | 121.5 |
| C3-C2-C4 | 117.5 |
| C2-C4-C5 | 120.9 |
| C2-C4-C16 | 120.8 |
| C5-C4-C16 | 118.3 |
| C4-C5-C6 | 120.6 |
| C5-C6-C7 | 120.5 |
| C6-C7-C8 | 120.1 |
| C7-C8-C9 | 120.8 |
| C7-C8-C16 | 118.8 |
| C9-C8-C16 | 120.4 |
| C8-C9-C10 | 120.8 |
| C8-C9-C15 | 120.9 |

### NC[C@@H]1C[C@@H]1c1ccncc1

| bond | length (Å) |
| --- | --- |
| N1-C2 | 1.461 |
| C2-C3 | 1.501 |
| C3-C4 | 1.496 |
| C4-C5 | 1.504 |
| C5-C6 | 1.482 |
| C6:C7 | 1.392 |
| C7:C8 | 1.391 |
| C8:N9 | 1.334 |
| N9:C10 | 1.337 |
| C10:C11 | 1.387 |
| C5-C3 | 1.521 |
| C11:C6 | 1.397 |

| angle | value (degrees) |
| --- | --- |
| N1-C2-C3 | 109.6 |
| C2-C3-C4 | 120.4 |
| C2-C3-C5 | 120.0 |
| C4-C3-C5 | 59.8 |
| C3-C4-C5 | 60.9 |
| C4-C5-C6 | 123.2 |
| C4-C5-C3 | 59.3 |
| C6-C5-C3 | 121.0 |
| C5-C6-C7 | 124.3 |
| C5-C6-C11 | 119.2 |
| C7-C6-C11 | 116.5 |
| C6-C7-C8 | 119.5 |
| C7-C8-N9 | 124.2 |
| C8-N9-C10 | 116.2 |

### C[Si](C)(C)[C@@H]1CC[C@@H]2C[C@@H](CC(=O)c3ccccc3)CC[C@@H]2C1

| bond | length (Å) |
| --- | --- |
| C1-Si2 | 1.871 |
| Si2-C3 | 1.871 |
| Si2-C4 | 1.871 |
| Si2-C5 | 1.879 |
| C5-C6 | 1.545 |
| C6-C7 | 1.541 |
| C7-C8 | 1.525 |
| C8-C9 | 1.528 |
| C9-C10 | 1.525 |
| C10-C11 | 1.520 |
| C11-C12 | 1.515 |
| C12=O13 | 1.215 |
| C12-C14 | 1.497 |
| C14:C15 | 1.395 |
| C15:C16 | 1.391 |
| C16:C17 | 1.390 |
| C17:C18 | 1.393 |
| C18:C19 | 1.387 |
| C10-C20 | 1.525 |
| C20-C21 | 1.521 |
| C21-C22 | 1.529 |
| C22-C23 | 1.543 |
| C23-C5 | 1.531 |
| C22-C8 | 1.540 |
| C19:C14 | 1.397 |

| angle | value (degrees) |
| --- | --- |
| C1-Si2-C3 | 109.4 |
| C1-Si2-C4 | 109.3 |
| C1-Si2-C5 | 109.6 |
| C3-Si2-C4 | 109.5 |
| C3-Si2-C5 | 109.2 |
| C4-Si2-C5 | 109.9 |
| Si2-C5-C6 | 112.2 |
| Si2-C5-C23 | 113.0 |
| C6-C5-C23 | 109.3 |
| C5-C6-C7 | 112.4 |
| C6-C7-C8 | 109.7 |
| C7-C8-C9 | 114.6 |
| C7-C8-C22 | 109.0 |
| C9-C8-C22 | 112.4 |

### C[Si](C)(C)[C@@H]1CC[C@@H]2C[C@H](CC(=O)c3ccccc3)CC[C@H]2C1

| bond | length (Å) |
| --- | --- |
| C1-Si2 | 1.871 |
| Si2-C3 | 1.871 |
| Si2-C4 | 1.872 |
| Si2-C5 | 1.879 |
| C5-C6 | 1.531 |
| C6-C7 | 1.534 |
| C7-C8 | 1.538 |
| C8-C9 | 1.525 |
| C9-C10 | 1.526 |
| C10-C11 | 1.521 |
| C11-C12 | 1.515 |
| C12=O13 | 1.215 |
| C12-C14 | 1.497 |
| C14:C15 | 1.397 |
| C15:C16 | 1.387 |
| C16:C17 | 1.393 |
| C17:C18 | 1.390 |
| C18:C19 | 1.391 |
| C10-C20 | 1.526 |
| C20-C21 | 1.523 |
| C21-C22 | 1.526 |
| C22-C23 | 1.539 |
| C23-C5 | 1.542 |
| C22-C8 | 1.527 |
| C19:C14 | 1.395 |

| angle | value (degrees) |
| --- | --- |
| C1-Si2-C3 | 109.4 |
| C1-Si2-C4 | 109.5 |
| C1-Si2-C5 | 109.4 |
| C3-Si2-C4 | 109.2 |
| C3-Si2-C5 | 109.8 |
| C4-Si2-C5 | 109.5 |
| Si2-C5-C6 | 113.2 |
| Si2-C5-C23 | 112.1 |
| C6-C5-C23 | 109.1 |
| C5-C6-C7 | 110.8 |
| C6-C7-C8 | 113.0 |
| C7-C8-C9 | 110.5 |
| C7-C8-C22 | 110.7 |
| C9-C8-C22 | 111.6 |